## Electron affinities of radicals (calculated, gas phase, 298.15 K, ±0.5 kcal/mol)

radical	anion	electron affinity (kcal/mol)
[O]CC#CC[N+](=O)[O-]	O=[N+]([O-])CC#CC[O-]	57.4